## Computed effects of one substituent (gas phase, 298.15 K, ±0.5 kcal/mol)

### Bond dissociation enthalpy

substituent	molecule	product	bond dissociation enthalpy (kcal/mol)
methylsulfinyl	CN(C)CC(=O)S(C)=O	CN(C)[CH]C(=O)S(C)=O + [H]	71.4
difluoromethyl	CN(C)CC(=O)C(F)F	CN(C)[CH]C(=O)C(F)F + [H]	73.0
cyanomethyl	CN(C)CC(=O)CC#N	CN(C)[CH]C(=O)CC#N + [H]	75.6
H	CN(C)CC=O	CN(C)[CH]C=O + [H]	75.7
carboxymethyl	CN(C)CC(=O)CC(=O)O	CN(C)[CH]C(=O)CC(=O)O + [H]	75.7
4-(trifluoromethyl)phenyl	CN(C)CC(=O)c1ccc(C(F)(F)F)cc1	CN(C)[CH]C(=O)c1ccc(C(F)(F)F)cc1 + [H]	76.3
propargyl	C#CCC(=O)CN(C)C	C#CCC(=O)[CH]N(C)C + [H]	76.5
chloromethyl	CN(C)CC(=O)CCl	CN(C)[CH]C(=O)CCl + [H]	77.0
allyl	C=CCC(=O)CN(C)C	C=CCC(=O)[CH]N(C)C + [H]	77.7
2-oxopropyl	CC(=O)CC(=O)CN(C)C	CC(=O)CC(=O)[CH]N(C)C + [H]	77.8
bromo	CN(C)CC(=O)Br	CN(C)[CH]C(=O)Br + [H]	77.9
chloro	CN(C)CC(=O)Cl	CN(C)[CH]C(=O)Cl + [H]	78.0
vinyl	C=CC(=O)CN(C)C	C=CC(=O)[CH]N(C)C + [H]	78.1
aminomethyl	CN(C)CC(=O)CN	CN(C)[CH]C(=O)CN + [H]	78.1
benzyl	CN(C)CC(=O)Cc1ccccc1	CN(C)[CH]C(=O)Cc1ccccc1 + [H]	78.5
acetoxy	CC(=O)OC(=O)CN(C)C	CC(=O)OC(=O)[CH]N(C)C + [H]	80.2
2-hydroxyethyl	CN(C)CC(=O)CCO	CN(C)[CH]C(=O)CCO + [H]	80.6
hydroxy	CN(C)CC(=O)O	CN(C)[CH]C(=O)O + [H]	81.7
amino	CN(C)CC(N)=O	CN(C)[CH]C(N)=O + [H]	89.0

substituent	molecule	product	bond dissociation enthalpy (kcal/mol)
sulfooxy	O=S(=O)(O)Oc1cccc(CCO)c1	O=S(=O)(O)Oc1cc[c]c(CCO)c1 + [H]	112.1
aminomethyl	NCc1cccc(CCO)c1	NCc1cc[c]c(CCO)c1 + [H]	112.7
carbamoyl	NC(=O)c1cccc(CCO)c1	NC(=O)c1cc[c]c(CCO)c1 + [H]	112.8
formyl	O=Cc1cccc(CCO)c1	O=Cc1cc[c]c(CCO)c1 + [H]	112.8
ethynyl	C#Cc1cccc(CCO)c1	C#Cc1cc[c]c(CCO)c1 + [H]	112.9
phenyl	OCCc1cccc(-c2ccccc2)c1	OCCc1[c]ccc(-c2ccccc2)c1 + [H]	112.9
methoxymethyl	COCc1cccc(CCO)c1	COCc1cc[c]c(CCO)c1 + [H]	112.9
4-aminophenyl	Nc1ccc(-c2cccc(CCO)c2)cc1	Nc1ccc(-c2cc[c]c(CCO)c2)cc1 + [H]	112.9
vinyl	C=Cc1cccc(CCO)c1	C=Cc1cc[c]c(CCO)c1 + [H]	112.9
carboxy	O=C(O)c1cccc(CCO)c1	O=C(O)c1cc[c]c(CCO)c1 + [H]	112.9
propargyl	C#CCc1cccc(CCO)c1	C#CCc1cc[c]c(CCO)c1 + [H]	112.9
cyclopropyl	OCCc1cccc(C2CC2)c1	OCCc1[c]ccc(C2CC2)c1 + [H]	113.0
cyanomethyl	N#CCc1cccc(CCO)c1	N#CCc1cc[c]c(CCO)c1 + [H]	113.0
azidocarbonyl	[N-]=[N+]=NC(=O)c1cccc(CCO)c1	[N-]=[N+]=NC(=O)c1cc[c]c(CCO)c1 + [H]	113.0
acetoxy	CC(=O)Oc1cccc(CCO)c1	CC(=O)Oc1cc[c]c(CCO)c1 + [H]	113.3
mercapto	OCCc1cccc(S)c1	OCCc1[c]ccc(S)c1 + [H]	113.3
nitro	O=[N+]([O-])c1cccc(CCO)c1	O=[N+]([O-])c1cc[c]c(CCO)c1 + [H]	113.4
phosphonooxy	O=P(O)(O)Oc1cccc(CCO)c1	O=P(O)(O)Oc1cc[c]c(CCO)c1 + [H]	113.4
amino	Nc1cccc(CCO)c1	Nc1cc[c]c(CCO)c1 + [H]	113.6
fluoro	OCCc1cccc(F)c1	OCCc1[c]ccc(F)c1 + [H]	113.7

### Proton affinity

substituent	molecule	product	proton affinity (kcal/mol)
hydroxy	CC(=O)Nc1cccc(C(=O)OCO)c1	CC(=O)Nc1cccc(C(=O)[OH+]CO)c1	182.4
H	COC(=O)c1cccc(NC(C)=O)c1	C[OH+]C(=O)c1cccc(NC(C)=O)c1	185.8
methylsulfonyl	CC(=O)Nc1cccc(C(=O)OCS(C)(=O)=O)c1	CC(=O)Nc1cccc(C(=O)[OH+]CS(C)(=O)=O)c1	186.2
ethynyl	C#CCOC(=O)c1cccc(NC(C)=O)c1	C#CC[OH+]C(=O)c1cccc(NC(C)=O)c1	186.7
mercapto	CC(=O)Nc1cccc(C(=O)OCS)c1	CC(=O)Nc1cccc(C(=O)[OH+]CS)c1	187.4
methyl	CCOC(=O)c1cccc(NC(C)=O)c1	CC[OH+]C(=O)c1cccc(NC(C)=O)c1	189.3
vinyl	C=CCOC(=O)c1cccc(NC(C)=O)c1	C=CC[OH+]C(=O)c1cccc(NC(C)=O)c1	190.4
ethyl	CCCOC(=O)c1cccc(NC(C)=O)c1	CCC[OH+]C(=O)c1cccc(NC(C)=O)c1	190.5
cyclopropyl	CC(=O)Nc1cccc(C(=O)OCC2CC2)c1	CC(=O)Nc1cccc(C(=O)[OH+]CC2CC2)c1	190.8
carboxy	CC(=O)Nc1cccc(C(=O)OCC(=O)O)c1	CC(=O)Nc1cccc(C(=O)[OH+]CC(=O)O)c1	191.1
formyl	CC(=O)Nc1cccc(C(=O)OCC=O)c1	CC(=O)Nc1cccc(C(=O)[OH+]CC=O)c1	191.1
methylthio	CSCOC(=O)c1cccc(NC(C)=O)c1	CSC[OH+]C(=O)c1cccc(NC(C)=O)c1	191.4
isopropyl	CC(=O)Nc1cccc(C(=O)OCC(C)C)c1	CC(=O)Nc1cccc(C(=O)[OH+]CC(C)C)c1	192.3
acetoxy	CC(=O)Nc1cccc(C(=O)OCOC(C)=O)c1	CC(=O)Nc1cccc(C(=O)[OH+]COC(C)=O)c1	192.8
tert-butyl	CC(=O)Nc1cccc(C(=O)OCC(C)(C)C)c1	CC(=O)Nc1cccc(C(=O)[OH+]CC(C)(C)C)c1	192.9
hydroxymethyl	CC(=O)Nc1cccc(C(=O)OCCO)c1	CC(=O)Nc1cccc(C(=O)[OH+]CCO)c1	194.3
methoxycarbonyl	COC(=O)COC(=O)c1cccc(NC(C)=O)c1	COC(=O)C[OH+]C(=O)c1cccc(NC(C)=O)c1	194.5
acetyl	CC(=O)COC(=O)c1cccc(NC(C)=O)c1	CC(=O)C[OH+]C(=O)c1cccc(NC(C)=O)c1	196.2